**Reaction enthalpies from bond strengths (computed, isolated molecules, 298.15 K, bond dissociation enthalpies in kcal/mol, ±0.6 kcal/mol)**

FC(F)(F)C1=CCCC1c1ccco1 + S → Sc1ccco1 + FC(F)(F)C1=CCCC1: ΔH 7.3 kcal/mol
  broken: C-C in FC(F)(F)C1=CCCC1c1ccco1 97.6, S-H in S 90.9
  formed: C-S in Sc1ccco1 94.8, C-H in FC(F)(F)C1=CCCC1 86.4